# Effects of one substituent, computed (isolated molecules, 298.15 K, machine-learned potential, ±0.5 kcal/mol)

## Bond dissociation enthalpy

substituent: molecule; product; bond dissociation enthalpy (kcal/mol)
trifluoromethyl: FC(F)(F)CCCCBr; FC(F)(F)CC[CH]CBr + [H]; 96.5
hydroxy: OCCCCBr; OCC[CH]CBr + [H]; 95.3
nitro: O=[N+]([O-])CCCCBr; O=[N+]([O-])CC[CH]CBr + [H]; 97.0
methylsulfonyl: CS(=O)(=O)CCCCBr; CS(=O)(=O)CC[CH]CBr + [H]; 97.6
chloro: ClCCCCBr; ClCC[CH]CBr + [H]; 96.7
acetyl: CC(=O)CCCCBr; CC(=O)CC[CH]CBr + [H]; 95.6
acetamido: CC(=O)NCCCCBr; CC(=O)NCC[CH]CBr + [H]; 95.7
methoxy: COCCCCBr; COCC[CH]CBr + [H]; 96.2
dimethylamino: CN(C)CCCCBr; CN(C)CC[CH]CBr + [H]; 96.3
methylthio: CSCCCCBr; CSCC[CH]CBr + [H]; 96.0
H: CCCCBr; CC[CH]CBr + [H]; 96.0
cyano: N#CCCCCBr; N#CCC[CH]CBr + [H]; 96.9
methoxycarbonyl: COC(=O)CCCCBr; COC(=O)CC[CH]CBr + [H]; 96.3
tert-butyl: CC(C)(C)CCCCBr; CC(C)(C)CC[CH]CBr + [H]; 95.9
isopropyl: CC(C)CCCCBr; CC(C)CC[CH]CBr + [H]; 95.8
methyl: CCCCCBr; CCC[CH]CBr + [H]; 95.9
mercapto: SCCCCBr; SCC[CH]CBr + [H]; 96.3
amino: NCCCCBr; NCC[CH]CBr + [H]; 96.0
vinyl: C=CCCCCBr; C=CCC[CH]CBr + [H]; 96.1
cyclopropyl: BrCCCCC1CC1; BrC[CH]CCC1CC1 + [H]; 95.8
benzyl: BrCCCCCc1ccccc1; BrC[CH]CCCc1ccccc1 + [H]; 95.7
ethynyl: C#CCCCCBr; C#CCC[CH]CBr + [H]; 96.8
hydroxymethyl: OCCCCCBr; OCCC[CH]CBr + [H]; 95.9
formyl: O=CCCCCBr; O=CCC[CH]CBr + [H]; 96.1
fluoro: FCCCCBr; FCC[CH]CBr + [H]; 96.6
ethyl: CCCCCCBr; CCCC[CH]CBr + [H]; 95.9
bromo: BrCCCCBr; BrC[CH]CCBr + [H]; 96.7
carbamoyl: NC(=O)CCCCBr; NC(=O)CC[CH]CBr + [H]; 96.2
carboxy: O=C(O)CCCCBr; O=C(O)CC[CH]CBr + [H]; 96.7
phenyl: BrCCCCc1ccccc1; BrC[CH]CCc1ccccc1 + [H]; 96.4
acetoxy: CC(=O)OCCCCBr; CC(=O)OCC[CH]CBr + [H]; 96.0
aminomethyl: NCCCCCBr; NCCC[CH]CBr + [H]; 96.1

methyl: CCOC(=O)NCC=O; [CH2]C + [O]C(=O)NCC=O; 90.1
fluoro: O=CCNC(=O)OCF; [O]C(=O)NCC=O + [CH2]F; 94.0
methylsulfonyl: CS(=O)(=O)COC(=O)NCC=O; [CH2]S(C)(=O)=O + [O]C(=O)NCC=O; 88.9
isopropyl: CC(C)COC(=O)NCC=O; [CH2]C(C)C + [O]C(=O)NCC=O; 90.8
hydroxy: O=CCNC(=O)OCO; [O]C(=O)NCC=O + [CH2]O; 94.4
methoxycarbonyl: COC(=O)COC(=O)NCC=O; [CH2]C(=O)OC + [O]C(=O)NCC=O; 83.1
cyano: N#CCOC(=O)NCC=O; [CH2]C#N + [O]C(=O)NCC=O; 77.3
methylthio: CSCOC(=O)NCC=O; [CH2]SC + [O]C(=O)NCC=O; 80.9
nitro: O=CCNC(=O)OC[N+](=O)[O-]; [O]C(=O)NCC=O + [CH2][N+](=O)[O-]; 88.9
tert-butyl: CC(C)(C)COC(=O)NCC=O; [CH2]C(C)(C)C + [O]C(=O)NCC=O; 91.2
acetamido: CC(=O)NCOC(=O)NCC=O; [CH2]NC(C)=O + [O]C(=O)NCC=O; 86.8
vinyl: C=CCOC(=O)NCC=O; [CH2]C=C + [O]C(=O)NCC=O; 74.5
carboxy: O=CCNC(=O)OCC(=O)O; [O]C(=O)NCC=O + [CH2]C(=O)O; 83.6
trifluoromethyl: O=CCNC(=O)OCC(F)(F)F; [O]C(=O)NCC=O + [CH2]C(F)(F)F; 88.6
formyl: O=CCNC(=O)OCC=O; [O]C(=O)NCC=O + [CH2]C=O; 80.7
ethynyl: C#CCOC(=O)NCC=O; C#C[CH2] + [O]C(=O)NCC=O; 75.0
dimethylamino: CN(C)COC(=O)NCC=O; [CH2]N(C)C + [O]C(=O)NCC=O; 85.8
hydroxymethyl: O=CCNC(=O)OCCO; [O]C(=O)NCC=O + [CH2]CO; 91.7
chloro: O=CCNC(=O)OCCl; [O]C(=O)NCC=O + [CH2]Cl; 85.6
H: COC(=O)NCC=O; [CH3] + [O]C(=O)NCC=O; 88.1
aminomethyl: NCCOC(=O)NCC=O; [CH2]CN + [O]C(=O)NCC=O; 90.8
phenyl: O=CCNC(=O)OCc1ccccc1; [O]C(=O)NCC=O + [CH2]c1ccccc1; 77.2
acetoxy: CC(=O)OCOC(=O)NCC=O; [CH2]OC(C)=O + [O]C(=O)NCC=O; 90.3
cyclopropyl: O=CCNC(=O)OCC1CC1; [O]C(=O)NCC=O + [CH2]C1CC1; 87.8
ethyl: CCCOC(=O)NCC=O; [CH2]CC + [O]C(=O)NCC=O; 90.3
carbamoyl: NC(=O)COC(=O)NCC=O; [CH2]C(N)=O + [O]C(=O)NCC=O; 86.1
mercapto: O=CCNC(=O)OCS; [O]C(=O)NCC=O + [CH2]S; 84.1
bromo: O=CCNC(=O)OCBr; [O]C(=O)NCC=O + [CH2]Br; 86.6
benzyl: O=CCNC(=O)OCCc1ccccc1; [O]C(=O)NCC=O + [CH2]Cc1ccccc1; 91.1
acetyl: CC(=O)COC(=O)NCC=O; [CH2]C(C)=O + [O]C(=O)NCC=O; 82.8
amino: NCOC(=O)NCC=O; [CH2]N + [O]C(=O)NCC=O; 88.1
methoxy: COCOC(=O)NCC=O; [CH2]OC + [O]C(=O)NCC=O; 90.7

## Deprotonation enthalpy

substituent: molecule; product; deprotonation enthalpy (kcal/mol)
chloromethyl: O=C(NCCl)NCCl; O=C([N-]CCl)NCCl; 338.4
fluoromethyl: O=C(NCF)NCCl; O=C([N-]CF)NCCl; 343.2
allyl: C=CCNC(=O)NCCl; C=CC[N-]C(=O)NCCl; 347.8
H: NC(=O)NCCl; [NH-]C(=O)NCCl; 351.5
bromo: O=C(NBr)NCCl; O=C([N-]Br)NCCl; 334.7
methylthio: CSNC(=O)NCCl; CS[N-]C(=O)NCCl; 344.6